Vibrations (calculated, isolated molecules, harmonic)

**CC(C)[C@]1(O)[C@H]2C[C@H]2[C@]1(OCBr)O[C@H]1CC[C@@H]([Si](C)(C)C)CS1, C17H31BrO3SSi**

Frequencies (harmonic, cm-1): 21, 26, 38, 38, 60, 84, 92, 102, 111, 119, 125, 147, 150, 157, 162, 169, 172, 180, 190, 194, 204, 215, 225, 229, 241, 257, 281, 282, 293, 318, 326, 344, 368, 372, 404, 406, 434, 459, 493, 522, 537, 592, 613, 624, 633, 670, 676, 691, 695, 699, 714, 732, 762, 769, 787, 806, 825, 850, 858, 863, 874, 884, 896, 918, 927, 937, 940, 955, 959, 974, 981, 1002, 1024, 1050, 1063, 1071, 1079, 1088, 1092, 1110, 1115, 1122, 1150, 1156, 1157, 1174, 1180, 1188, 1230, 1231, 1243, 1281, 1286, 1288, 1292, 1292, 1296, 1311, 1321, 1327, 1335, 1343, 1351, 1358, 1364, 1388, 1391, 1398, 1411, 1418, 1458, 1459, 1461, 1467, 1471, 1474, 1477, 1478, 1492, 1493, 1494, 1497, 1508, 1509, 1529, 2966, 2990, 3024, 3025, 3026, 3027, 3040, 3045, 3046, 3049, 3070, 3087, 3098, 3098, 3105, 3106, 3108, 3108, 3110, 3112, 3112, 3116, 3122, 3129, 3148, 3162, 3200, 3208, 3239, 3248, 3822
Zero-point energy: 286.8 kcal/mol
Entropy at 298.15 K (vibrations below 60 cm^-1 counted as 60): 754.4 J/(mol K)
Rotational constants (GHz): 0.256, 0.123, 0.104

**CC(C)[C@]1(O)[C@H]2C[C@H]2[C@@]1(OCBr)O[C@@H]1CC[C@H]([Si](C)(C)C)CS1, C17H31BrO3SSi**

Frequencies (harmonic, cm-1): 19, 22, 27, 45, 59, 82, 89, 100, 106, 113, 115, 146, 155, 159, 164, 171, 178, 191, 200, 203, 209, 216, 237, 244, 252, 266, 284, 298, 319, 329, 341, 363, 375, 396, 403, 408, 437, 461, 486, 537, 558, 585, 618, 625, 655, 674, 676, 694, 698, 705, 715, 734, 765, 771, 786, 800, 823, 842, 858, 863, 875, 884, 902, 920, 932, 942, 951, 958, 965, 978, 985, 996, 1023, 1044, 1054, 1061, 1076, 1081, 1084, 1104, 1114, 1120, 1141, 1154, 1155, 1175, 1190, 1202, 1221, 1231, 1252, 1282, 1287, 1289, 1290, 1293, 1296, 1320, 1328, 1330, 1343, 1348, 1354, 1365, 1370, 1388, 1391, 1404, 1408, 1426, 1458, 1460, 1461, 1463, 1471, 1473, 1476, 1478, 1491, 1492, 1495, 1500, 1504, 1511, 1528, 2993, 3023, 3026, 3026, 3027, 3031, 3036, 3040, 3043, 3045, 3069, 3089, 3094, 3096, 3097, 3103, 3106, 3107, 3109, 3110, 3110, 3110, 3113, 3144, 3148, 3152, 3181, 3207, 3219, 3233, 3784
Zero-point energy: 287.1 kcal/mol
Entropy at 298.15 K (vibrations below 60 cm^-1 counted as 60): 750.6 J/(mol K)
Rotational constants (GHz): 0.248, 0.116, 0.095

**CC(C)[C@]1(O)CCC[C@@H]1COCO, C10H20O3**

Frequencies (harmonic, cm-1): 27, 47, 79, 106, 118, 145, 201, 207, 221, 245, 268, 298, 308, 316, 338, 350, 373, 384, 462, 485, 527, 624, 648, 662, 781, 822, 849, 895, 898, 930, 938, 974, 979, 996, 1010, 1039, 1047, 1074, 1085, 1093, 1099, 1114, 1154, 1163, 1176, 1211, 1231, 1240, 1251, 1282, 1298, 1309, 1319, 1322, 1348, 1354, 1365, 1368, 1396, 1397, 1407, 1420, 1432, 1451, 1484, 1495, 1497, 1502, 1514, 1518, 1521, 1527, 1532, 3008, 3029, 3031, 3038, 3039, 3041, 3053, 3062, 3065, 3080, 3100, 3101, 3102, 3112, 3114, 3122, 3126, 3132, 3822, 3837
Zero-point energy: 186.6 kcal/mol
Entropy at 298.15 K (vibrations below 60 cm^-1 counted as 60): 498.8 J/(mol K)
Rotational constants (GHz): 1.175, 0.489, 0.422

**CC(C)[C@]1(OC(F)(F)F)[C@@H](C#N)[C@H]1Cl, C8H9ClF3NO**

Frequencies (harmonic, cm-1): 53, 76, 82, 84, 99, 141, 148, 195, 222, 236, 262, 293, 322, 350, 354, 419, 436, 494, 533, 576, 586, 604, 640, 716, 740, 783, 867, 897, 920, 940, 968, 984, 1028, 1068, 1100, 1136, 1151, 1179, 1208, 1228, 1251, 1282, 1310, 1318, 1352, 1399, 1412, 1430, 1444, 1495, 1504, 1515, 1523, 2304, 3039, 3040, 3068, 3113, 3118, 3128, 3139, 3188, 3218
Zero-point energy: 103.9 kcal/mol
Entropy at 298.15 K (vibrations below 60 cm^-1 counted as 60): 496.8 J/(mol K)
Rotational constants (GHz): 0.665, 0.598, 0.467